## Computed vibrations of N#C[C@](N)(CCF)Oc1ccccc1, C10H11FN2O (isolated molecules, harmonic)

Frequencies (harmonic, cm-1): 29, 48, 77, 92, 131, 148, 178, 224, 262, 301, 339, 366, 403, 424, 474, 477, 517, 581, 604, 625, 647, 703, 711, 748, 806, 837, 849, 880, 926, 953, 986, 988, 1006, 1021, 1023, 1044, 1083, 1094, 1124, 1173, 1184, 1189, 1246, 1280, 1313, 1322, 1347, 1355, 1400, 1434, 1472, 1486, 1519, 1528, 1637, 1643, 1663, 2288, 3070, 3071, 3126, 3128, 3187, 3195, 3204, 3211, 3217, 3524, 3626
Zero-point energy: 519 kJ/mol
Entropy at 298.15 K (vibrations below 60 cm^-1 counted as 60): 475.9 J/(mol K)
Rotational constants (GHz): 1.540, 0.395, 0.347